Relaxed molecules, computed positions (Å). Atoms in the order of the SMILES, hydrogens last

## NC[C@@H](CCl)C[C@H]1CO1

Bonds of each atom but hydrogen, with their lengths:
N1: C2 1.461, H10 1.012, H11 1.009
C2: N1 1.461, C3 1.525, H12 1.090, H13 1.096
C3: C2 1.525, C4 1.519, C6 1.526, H14 1.098
C4: C3 1.519, Cl5 1.794, H15 1.085, H16 1.086
Cl5: C4 1.794
C6: C3 1.526, C7 1.501, H17 1.092, H18 1.090
C7: C6 1.501, C8 1.462, O9 1.427, H19 1.086
C8: C7 1.462, O9 1.431, H20 1.083, H21 1.083
O9: C7 1.427, C8 1.431

Angles: N1–C2–C3 111°, C2–C3–C4 111°, C2–C3–C6 111°, C4–C3–C6 113°, C3–C4–Cl5 112°, C3–C6–C7 113°, C6–C7–C8 122°, C6–C7–O9 116°, C8–C7–O9 59°, C7–C8–O9 59°, C7–O9–C8 62°

atom	x (Å)	y (Å)	z (Å)
N1	-1.098	-0.713	-2.709
C2	-1.315	0.006	-1.456
C3	-0.259	-0.380	-0.426
C4	1.141	-0.047	-0.913
Cl5	1.405	1.721	-1.068
C6	-0.587	0.221	0.938
C7	0.362	-0.222	2.013
C8	1.469	0.620	2.464
O9	0.282	0.482	3.252
H10	-1.429	-1.666	-2.632
H11	-1.616	-0.285	-3.462
H12	-1.231	1.074	-1.659
H13	-2.306	-0.164	-1.021
H14	-0.273	-1.474	-0.333
H15	1.303	-0.463	-1.902
H16	1.901	-0.403	-0.224
H17	-1.598	-0.079	1.222
H18	-0.575	1.310	0.883
H19	0.469	-1.296	2.135
H20	2.353	0.164	2.893
H21	1.604	1.592	2.005

## C=C[C@@H](N/C=C/C(N)=O)[C@H]1CO1

Bonds of each atom but hydrogen, with their lengths:
C1: C2 1.330, H13 1.083, H14 1.079
C2: C1 1.330, C3 1.505, H15 1.086
C3: C2 1.505, N4 1.443, C10 1.515, H16 1.094
N4: C3 1.443, C5 1.359, H17 1.007
C5: N4 1.359, C6 1.348, H18 1.083
C6: C5 1.348, C7 1.469, H19 1.079
C7: C6 1.469, N8 1.372, O9 1.223
N8: C7 1.372, H20 1.004, H21 1.003
O9: C7 1.223
C10: C3 1.515, C11 1.458, O12 1.429, H22 1.084
C11: C10 1.458, O12 1.438, H23 1.082, H24 1.082
O12: C10 1.429, C11 1.438

Double bonds: C1=C2, C5=C6, C7=O9

Angles: C1–C2–C3 124°, C2–C3–N4 112°, C2–C3–C10 110°, N4–C3–C10 109°, C3–N4–C5 123°, N4–C5–C6 127°, C5–C6–C7 118°, C6–C7–N8 115°, C6–C7–O9 124°, N8–C7–O9 121°, C3–C10–C11 122°, C3–C10–O12 116°, C11–C10–O12 60°, C10–C11–O12 59°, C10–O12–C11 61°

atom	x (Å)	y (Å)	z (Å)
C1	-2.025	-0.310	-1.671
C2	-1.121	0.632	-1.415
C3	-0.641	0.974	-0.030
N4	0.790	0.845	0.105
C5	1.424	-0.356	0.162
C6	0.862	-1.576	0.271
C7	1.756	-2.737	0.381
N8	1.117	-3.947	0.482
O9	2.976	-2.665	0.412
C10	-1.040	2.390	0.331
C11	-0.360	3.151	1.372
O12	-0.100	3.408	-0.019
H13	-2.464	-0.893	-0.871
H14	-2.350	-0.526	-2.677
H15	-0.678	1.206	-2.223
H16	-1.120	0.300	0.687
H17	1.322	1.648	-0.188
H18	2.506	-0.306	0.145
H19	-0.206	-1.728	0.270
H20	1.695	-4.762	0.387
H21	0.155	-4.024	0.207
H22	-2.069	2.637	0.096
H23	0.461	2.693	1.907
H24	-0.894	3.942	1.882

## CS[C@@H](C=O)CF

Bonds of each atom but hydrogen, with their lengths:
C1: S2 1.802, H8 1.086, H9 1.087, H10 1.088
S2: C1 1.802, C3 1.817
C3: S2 1.817, C4 1.505, C6 1.511, H11 1.088
C4: C3 1.505, O5 1.206, H12 1.106
O5: C4 1.206
C6: C3 1.511, F7 1.385, H13 1.091, H14 1.088
F7: C6 1.385

Double bond: C4=O5

Angles: C1–S2–C3 99°, S2–C3–C4 106°, S2–C3–C6 108°, C4–C3–C6 112°, C3–C4–O5 124°, C3–C6–F7 109°

atom	x (Å)	y (Å)	z (Å)
C1	-1.567	-1.367	0.860
S2	-0.269	-1.344	-0.390
C3	0.140	0.426	-0.340
C4	0.857	0.638	0.966
O5	0.324	1.071	1.957
C6	1.025	0.722	-1.529
F7	1.417	2.049	-1.472
H8	-1.844	-2.409	0.992
H9	-1.202	-0.964	1.801
H10	-2.432	-0.801	0.521
H11	-0.773	1.018	-0.368
H12	1.909	0.298	0.977
H13	1.925	0.106	-1.510
H14	0.491	0.560	-2.463

## C=CCN(C=O)Cc1ccc(OC)cc1

Bonds of each atom but hydrogen, with their lengths:
C1: C2 1.331, H16 1.083, H17 1.080
C2: C1 1.331, C3 1.499, H18 1.085
C3: C2 1.499, N4 1.451, H19 1.091, H20 1.092
N4: C3 1.451, C5 1.356, C7 1.457
C5: N4 1.356, O6 1.216, H21 1.100
O6: C5 1.216
C7: N4 1.457, C8 1.505, H22 1.091, H23 1.088
C8: C7 1.505, C9 1.386, C15 1.401
C9: C8 1.386, C10 1.398, H24 1.083
C10: C9 1.398, C11 1.390, H25 1.078
C11: C10 1.390, O12 1.359, C14 1.399
O12: C11 1.359, C13 1.413
C13: O12 1.413, H26 1.091, H27 1.091, H28 1.085
C14: C11 1.399, C15 1.381, H29 1.081
C15: C8 1.401, C14 1.381, H30 1.081

Double bonds: C1=C2, C5=O6
Aromatic bonds: C8:C9, C8:C15, C9:C10, C10:C11, C11:C14, C14:C15

Angles: C1–C2–C3 123°, C2–C3–N4 112°, C3–N4–C5 121°, C3–N4–C7 118°, C5–N4–C7 120°, N4–C5–O6 125°, N4–C7–C8 112°, C7–C8–C9 121°, C7–C8–C15 120°, C9–C8–C15 118°, C8–C9–C10 121°, C9–C10–C11 119°, C10–C11–O12 124°, C10–C11–C14 120°, O12–C11–C14 116°, C11–O12–C13 117°, C11–C14–C15 120°, C8–C15–C14 121°

atom	x (Å)	y (Å)	z (Å)
C1	2.741	-2.050	1.344
C2	1.592	-2.348	1.946
C3	0.511	-1.343	2.206
N4	-0.747	-1.725	1.593
C5	-1.882	-1.840	2.326
O6	-2.996	-2.027	1.876
C7	-0.817	-1.763	0.138
C8	-0.721	-0.389	-0.468
C9	0.379	-0.005	-1.218
C10	0.476	1.276	-1.769
C11	-0.551	2.187	-1.554
O12	-0.566	3.457	-2.038
C13	0.541	3.856	-2.821
C14	-1.665	1.814	-0.795
C15	-1.747	0.543	-0.261
H16	2.945	-1.042	1.003
H17	3.506	-2.795	1.183
H18	1.393	-3.364	2.272
H19	0.334	-1.251	3.279
H20	0.821	-0.364	1.834
H21	-1.689	-1.754	3.406
H22	-0.005	-2.390	-0.232
H23	-1.766	-2.233	-0.111
H24	1.182	-0.712	-1.387
H25	1.345	1.539	-2.351
H26	0.640	3.231	-3.710
H27	1.467	3.815	-2.245
H28	0.345	4.881	-3.117
H29	-2.453	2.538	-0.645
H30	-2.613	0.255	0.319